Calculated bonds broken and formed (isolated molecules, 298.15 K, bond dissociation enthalpies in kJ/mol, ±2 kJ/mol)

FC1CCC(S)C1 + [H][H] → F + SC1CCCC1; broken F-C in FC1CCC(S)C1 470.8, H-H in [H][H] 435.4; formed F-H in F 570.3, C-H in SC1CCCC1 403.0; ΔH 906.2 - 973.3 = -67.1 kJ/mol

NC(=O)C1CCC(O)C1 + F → OC1CCC(F)C1 + NC=O; broken C-C in NC(=O)C1CCC(O)C1 366.6, F-H in F 570.3; formed C-F in OC1CCC(F)C1 474.0, C-H in NC=O 392.6; ΔH 936.9 - 866.6 = 70.3 kJ/mol